## Computed conformers (gas phase, atoms numbered as in the SMILES, hydrogens last, from a machine-learned potential, ±0.1 kcal/mol)

### C=Cc1cnnc2c[nH]nc12

| conformer | shape | ΔE (kcal/mol) |
| --- | --- | --- |
| 1 | C1-C2-C3-C4 -179° | 0.00 |
| 2 | C1-C2-C3-C4 0° | 2.02 |

### C=Cc1cnncc1OC(F)(F)F

| conformer | shape | ΔE (kcal/mol) |
| --- | --- | --- |
| 1 | C1-C2-C3-C4 -24°; C7-C8-O9-C10 1°; C8-O9-C10-F11 -61° | 0.00 |
| 2 | C1-C2-C3-C4 20°; C7-C8-O9-C10 -84°; C8-O9-C10-F11 -178° | 0.12 |
| 3 | C1-C2-C3-C4 -178°; C7-C8-O9-C10 0°; C8-O9-C10-F11 -61° | 0.46 |
| 4 | C1-C2-C3-C4 -165°; C7-C8-O9-C10 -80°; C8-O9-C10-F11 -175° | 0.96 |